## Computed bonds broken and formed (gas phase, 298.15 K, bond dissociation enthalpies in kJ/mol, machine-learned potential, ±1.8 kJ/mol)

Nc1c[nH]c(F)n1 + [H][H] → Nc1c[nH]cn1 + F
Broken: C-F in Nc1c[nH]c(F)n1 542.5, H-H in [H][H] 435.4
Formed: C-H in Nc1c[nH]cn1 490.4, F-H in F 570.3
ΔH = 977.9 - 1060.7 = -82.8 kJ/mol